Calculated conformers (gas phase, atoms numbered as in the SMILES, hydrogens last, from a machine-learned potential, ±0.1 kcal/mol):

**CO/C(=C/N(N)C(C)C)c1nccc(/C=N/O)n1**

conformer	shape	energy above the lowest (kcal/mol)
1	C1-O2-C3-C4 -97°; C3-C4-N5-N6 -29°; C4-N5-N6-H23 -41°; C4-N5-C7-C8 88°; O2-C3-C10-N11 -21°; hydrogen bond N6-H···N18 1.99 Å	0.00
2	C1-O2-C3-C4 -110°; C3-C4-N5-N6 8°; C4-N5-N6-H23 -49°; C4-N5-C7-C8 -137°; O2-C3-C10-N11 -161°; hydrogen bond N6-H···N11 1.89 Å	0.25
3	C1-O2-C3-C4 -112°; C3-C4-N5-N6 9°; C4-N5-N6-H23 64°; C4-N5-C7-C8 100°; O2-C3-C10-N11 16°; hydrogen bond N6-H···N18 1.90 Å	0.75
4	C1-O2-C3-C4 -110°; C3-C4-N5-N6 31°; C4-N5-N6-H23 39°; C4-N5-C7-C8 -71°; O2-C3-C10-N11 15°; hydrogen bond N6-H···N18 2.01 Å	1.17
5	C1-O2-C3-C4 110°; C3-C4-N5-N6 -29°; C4-N5-N6-H23 72°; C4-N5-C7-C8 89°; O2-C3-C10-N11 165°; hydrogen bond N6-H···N11 1.98 Å	3.37

**CO/C(=C/N(N)C(C)C)c1nccc(/C=N\O)n1**

conformer	shape	energy above the lowest (kcal/mol)
1	C1-O2-C3-C4 -97°; C3-C4-N5-N6 -29°; C4-N5-N6-H23 -42°; C4-N5-C7-C8 -146°; O2-C3-C10-N11 158°; hydrogen bond N6-H···N11 1.98 Å	0.00
2	C1-O2-C3-C4 0°; C3-C4-N5-N6 -44°; C4-N5-N6-H23 -35°; C4-N5-C7-C8 70°; O2-C3-C10-N11 168°; hydrogen bond N6-H···N11 2.01 Å; hydrogen bond O17-H···N18 1.71 Å	0.31
3	C1-O2-C3-C4 -95°; C3-C4-N5-N6 -42°; C4-N5-N6-H23 -99°; C4-N5-C7-C8 -158°; O2-C3-C10-N11 -26°; hydrogen bond O17-H···N18 1.69 Å	0.41
4	C1-O2-C3-C4 95°; C3-C4-N5-N6 12°; C4-N5-N6-H23 62°; C4-N5-C7-C8 -132°; O2-C3-C10-N11 22°; hydrogen bond N6-H···N18 1.90 Å	0.70
5	C1-O2-C3-C4 5°; C3-C4-N5-N6 6°; C4-N5-N6-H23 -50°; C4-N5-C7-C8 -149°; O2-C3-C10-N11 -149°; hydrogen bond N6-H···N11 1.92 Å	3.25

**CO/C(=C\N(N)C(C)C)c1nccc(/C=N/O)n1**

conformer	shape	energy above the lowest (kcal/mol)
1	C1-O2-C3-C4 105°; C3-C4-N5-N6 11°; C4-N5-N6-H23 -94°; C4-N5-C7-C8 151°; O2-C3-C10-N11 -178°	0.00
2	C1-O2-C3-C4 108°; C3-C4-N5-N6 9°; C4-N5-N6-H23 -92°; C4-N5-C7-C8 150°; O2-C3-C10-N11 0°	0.07
3	C1-O2-C3-C4 -105°; C3-C4-N5-N6 -12°; C4-N5-N6-H23 -22°; C4-N5-C7-C8 -51°; O2-C3-C10-N11 179°	0.79
4	C1-O2-C3-C4 -106°; C3-C4-N5-N6 -12°; C4-N5-N6-H23 -17°; C4-N5-C7-C8 -52°; O2-C3-C10-N11 -2°	0.81

**CO/C(=C\N(N)C(C)C)c1nccc(/C=N\O)n1**

conformer	shape	energy above the lowest (kcal/mol)
1	C1-O2-C3-C4 -101°; C3-C4-N5-N6 -13°; C4-N5-N6-H23 97°; C4-N5-C7-C8 -151°; O2-C3-C10-N11 179°; hydrogen bond O17-H···N18 1.71 Å	0.00
2	C1-O2-C3-C4 -112°; C3-C4-N5-N6 21°; C4-N5-N6-H23 52°; C4-N5-C7-C8 47°; O2-C3-C10-N11 -178°; hydrogen bond O17-H···N18 1.72 Å	1.18
3	C1-O2-C3-C4 -105°; C3-C4-N5-N6 -12°; C4-N5-N6-H23 94°; C4-N5-C7-C8 -153°; O2-C3-C10-N11 178°	2.59
4	C1-O2-C3-C4 -112°; C3-C4-N5-N6 -158°; C4-N5-N6-H23 42°; C4-N5-C7-C8 155°; O2-C3-C10-N11 5°; hydrogen bond O17-H···N18 1.72 Å	3.39
5	C1-O2-C3-C4 -105°; C3-C4-N5-N6 -164°; C4-N5-N6-H23 -144°; C4-N5-C7-C8 164°; O2-C3-C10-N11 179°	4.21

**Cc1ccc(/C=C\N(C)CC2CC2)cc1**

conformer	shape	energy above the lowest (kcal/mol)
1	C4-C5-C6-C7 -158°; C6-C7-N8-C9 -173°; C7-N8-C10-C11 -158°; N8-C10-C11-C12 -163°	0.00
2	C4-C5-C6-C7 -26°; C6-C7-N8-C9 172°; C7-N8-C10-C11 -71°; N8-C10-C11-C12 -161°	0.53
3	C4-C5-C6-C7 -20°; C6-C7-N8-C9 -61°; C7-N8-C10-C11 -66°; N8-C10-C11-C12 95°	0.57
4	C4-C5-C6-C7 -35°; C6-C7-N8-C9 -33°; C7-N8-C10-C11 -129°; N8-C10-C11-C12 -158°	0.86
5	C4-C5-C6-C7 -48°; C6-C7-N8-C9 -170°; C7-N8-C10-C11 -61°; N8-C10-C11-C12 -158°	0.93

**CC(C)c1cccc(C(=O)CCO)c1**

conformer	shape	energy above the lowest (kcal/mol)
1	C1-C2-C4-C5 -118°; C7-C8-C9-O10 176°; C8-C9-C11-C12 -176°; C9-C11-C12-O13 -65°; C11-C12-O13-H29 67°; hydrogen bond O13-H···O10 2.15 Å	0.00
2	C1-C2-C4-C5 -61°; C7-C8-C9-O10 178°; C8-C9-C11-C12 -177°; C9-C11-C12-O13 -64°; C11-C12-O13-H29 66°; hydrogen bond O13-H···O10 2.14 Å	0.05
3	C1-C2-C4-C5 -115°; C7-C8-C9-O10 4°; C8-C9-C11-C12 176°; C9-C11-C12-O13 65°; C11-C12-O13-H29 -67°; hydrogen bond O13-H···O10 2.15 Å	0.14
4	C1-C2-C4-C5 -67°; C7-C8-C9-O10 -4°; C8-C9-C11-C12 -177°; C9-C11-C12-O13 -64°; C11-C12-O13-H29 67°; hydrogen bond O13-H···O10 2.15 Å	0.23